Bond dissociation enthalpies of CC1C=C1c1ccc(C#N)cc1, computed (isolated molecules, 298.15 K, ±0.5 kcal/mol)

{"bond": "C-C", "radicals_formed": "CC1C=C1c1cc[c]cc1 + [C]#N", "bond_dissociation_enthalpy_kcal_per_mol": 133.8}
{"bond": "C-C", "radicals_formed": "CC1[C]=C1 + N#Cc1cc[c]cc1", "bond_dissociation_enthalpy_kcal_per_mol": 116.8}
{"bond": "C-H", "radicals_formed": "CC1C=C1c1c[c]c(C#N)cc1 + [H]", "bond_dissociation_enthalpy_kcal_per_mol": 114.5}
{"bond": "C-H", "radicals_formed": "CC1C=C1c1[c]cc(C#N)cc1 + [H]", "bond_dissociation_enthalpy_kcal_per_mol": 114.2}
{"bond": "C-H", "radicals_formed": "CC1[C]=C1c1ccc(C#N)cc1 + [H]", "bond_dissociation_enthalpy_kcal_per_mol": 108.2}
{"bond": "C-H", "radicals_formed": "[CH2]C1C=C1c1ccc(C#N)cc1 + [H]", "bond_dissociation_enthalpy_kcal_per_mol": 97.1}
{"bond": "C-H", "radicals_formed": "C[C]1C=C1c1ccc(C#N)cc1 + [H]", "bond_dissociation_enthalpy_kcal_per_mol": 87.9}
{"bond": "C-C", "radicals_formed": "[CH3] + N#Cc1ccc(C2=C[CH]2)cc1", "bond_dissociation_enthalpy_kcal_per_mol": 83.2}